Reaction enthalpies from bond strengths, calculated (gas phase, 298.15 K, bond dissociation enthalpies in kJ/mol, machine-learned potential, ±2 kJ/mol)

C#CCC(=O)N(C)C + C -> CC + C#CCC(=O)NC: ΔH -26 kJ/mol
  broken: C-N in C#CCC(=O)N(C)C 371, C-H in C 438
  formed: C-C in CC 377, N-H in C#CCC(=O)NC 458

C#CCC(=O)N(C)CC + S -> CS + C#CCC(=O)N(C)C: ΔH 26 kJ/mol
  broken: C-C in C#CCC(=O)N(C)CC 349, S-H in S 380
  formed: C-S in CS 311, C-H in C#CCC(=O)N(C)C 392

C#CCN(C)C(=O)CN + N -> NCC(N)=O + C#CCNC: ΔH 11 kJ/mol
  broken: C-N in C#CCN(C)C(=O)CN 380, N-H in N 449
  formed: C-N in NCC(N)=O 416, N-H in C#CCNC 402

C#CCN(C)C(=O)CO + C -> C#CC + CN(C)C(=O)CO: ΔH 4 kJ/mol
  broken: C-C in C#CCN(C)C(=O)CO 482, C-H in C 438
  formed: C-C in C#CC 528, C-H in CN(C)C(=O)CO 388

C#CCN(C)C(=O)CS + O -> OCS + C#CCN(C)C=O: ΔH 58 kJ/mol
  broken: C-C in C#CCN(C)C(=O)CS 329, O-H in O 496
  formed: C-O in OCS 373, C-H in C#CCN(C)C=O 394

C=C(C)CN(C)C(C)=O + N -> CN + C=C(C)CNC(C)=O: ΔH 21 kJ/mol
  broken: C-N in C=C(C)CN(C)C(C)=O 376, N-H in N 449
  formed: C-N in CN 352, N-H in C=C(C)CNC(C)=O 452

C=CCC(=O)N(C)C + C -> C=CCC(=O)N(C)CC + [H][H]: ΔH 46 kJ/mol
  broken: C-H in C=CCC(=O)N(C)C 385, C-H in C 438
  formed: C-C in C=CCC(=O)N(C)CC 342, H-H in [H][H] 435